# Calculated isomers (isolated molecules, 298.15 K, ±0.011 eV)

## C12H12N2O2

{"isomer": "N#CCCC(=O)O/N=C/Cc1ccccc1", "relative_enthalpy_ev": 0.000}
{"isomer": "N#CCCC(=O)O/N=C\\Cc1ccccc1", "relative_enthalpy_ev": 0.027}

## C5H7N5O4S2

{"isomer": "O=S(=O)(Nc1nnno1)[C@@]1(/C=N/O)C[C@@H]1S", "relative_enthalpy_ev": 0.000}
{"isomer": "O=S(=O)(Nc1nnno1)[C@@]1(/C=N\\O)C[C@@H]1S", "relative_enthalpy_ev": 0.029}
{"isomer": "O=S(=O)(Nc1nnno1)[C@@]1(/C=N/O)C[C@H]1S", "relative_enthalpy_ev": 0.060}
{"isomer": "O=S(=O)(Nc1nnno1)[C@@]1(/C=N\\O)C[C@H]1S", "relative_enthalpy_ev": 0.224}

## C17H30BrNO2S

{"isomer": "CC[C@@H]1C[C@@H](N(C)CC(C)C)[C@@H]2[C@@H](C(=O)OC)CSC[C@@]12Br", "relative_enthalpy_ev": 0.000}
{"isomer": "CC[C@@H]1C[C@@H](N(C)CC(C)C)[C@@H]2[C@@H](C(=O)OC)CSC[C@]12Br", "relative_enthalpy_ev": 0.160}
{"isomer": "CC[C@@H]1C[C@H](N(C)CC(C)C)[C@@H]2[C@@H](C(=O)OC)CSC[C@@]12Br", "relative_enthalpy_ev": 0.217}
{"isomer": "CC[C@@H]1C[C@@H](N(C)CC(C)C)[C@H]2[C@H](C(=O)OC)CSC[C@@]12Br", "relative_enthalpy_ev": 0.228}

## C9H14ClNO

{"isomer": "C#CC[C@@H](OC)N1CCC[C@@H]1Cl", "relative_enthalpy_ev": 0.000}
{"isomer": "C#CC[C@@H](OC)N1CCC[C@H]1Cl", "relative_enthalpy_ev": 0.093}

## C11H12O3

{"isomer": "O/C(=C\\Oc1ccccc1)C[C@@H]1CO1", "relative_enthalpy_ev": 0.000}
{"isomer": "O/C(=C/Oc1ccccc1)C[C@@H]1CO1", "relative_enthalpy_ev": 0.033}

## C13H16OS

{"isomer": "Cc1ccc(/C=C(\\C2CC2)[S@@](C)=O)cc1", "relative_enthalpy_ev": 0.000}
{"isomer": "Cc1ccc(/C=C(/C2CC2)[S@@](C)=O)cc1", "relative_enthalpy_ev": 0.161}

## C6H8O4

{"isomer": "CO[C@@H]1C[C@H](C=O)OC1=O", "relative_enthalpy_ev": 0.000}
{"isomer": "CO[C@@H]1C[C@@H](C=O)OC1=O", "relative_enthalpy_ev": 0.036}

## C12H20OS

{"isomer": "S[C@@H]1O[C@@H]2CCCCC[C@H]2[C@H]2CC[C@H]21", "relative_enthalpy_ev": 0.000}
{"isomer": "S[C@@H]1O[C@@H]2CCCCC[C@@H]2[C@@H]2CC[C@@H]21", "relative_enthalpy_ev": 0.064}
{"isomer": "S[C@@H]1O[C@H]2CCCCC[C@@H]2[C@H]2CC[C@@H]21", "relative_enthalpy_ev": 0.282}
{"isomer": "S[C@@H]1O[C@@H]2CCCCC[C@H]2[C@@H]2CC[C@H]21", "relative_enthalpy_ev": 0.322}